Reaction enthalpies from bond strengths, calculated (isolated molecules, 298.15 K, bond dissociation enthalpies in kcal/mol, ±0.5 kcal/mol):

CN(C)C1CC(C(C)(C)C)CO1 + hydrogen bromide (Br) -> CN(C)C1CC(Br)CO1 + isobutane (CC(C)C)
Broken: C-C in CN(C)C1CC(C(C)(C)C)CO1 83.4, Br-H in hydrogen bromide (Br) 87.2
Formed: C-Br in CN(C)C1CC(Br)CO1 69.0, C-H in isobutane (CC(C)C) 96.8
ΔH = 170.6 - 165.8 = 4.8 kcal/mol

CN(C)C1CC(N)CO1 + hydrogen chloride (Cl) -> NCl + CN(C)C1CCCO1
Broken: N-C in CN(C)C1CC(N)CO1 84.8, Cl-H in hydrogen chloride (Cl) 103.0
Formed: N-Cl in NCl 61.3, C-H in CN(C)C1CCCO1 98.1
ΔH = 187.8 - 159.4 = 28.4 kcal/mol